Bonds broken and formed (computed, isolated molecules, 298.15 K, bond dissociation enthalpies in kJ/mol, from a machine-learned potential, ±2 kJ/mol)

C#CC1CC([N+](=O)[O-])CO1 + water (O) → O=[N+]([O-])C1COC(O)C1 + acetylene (C#C); broken C-C in C#CC1CC([N+](=O)[O-])CO1 495.0, O-H in water (O) 496.4; formed C-O in O=[N+]([O-])C1COC(O)C1 416.4, C-H in acetylene (C#C) 557.2; ΔH 991.4 - 973.6 = 17.8 kJ/mol